**Computed reaction thermochemistry (gas phase, 298.15 K, ±2 to 5 kJ/mol)**

| reaction | reaction enthalpy (kJ/mol) |
| --- | --- |
| Nc1ccc(S)[nH]1 + O[N+](=O)[O-] (nitric acid) ⇌ Nc1[nH]c(S)cc1[N+](=O)[O-] + O (water) | -148.2 |
| Nc1ccc(S)[nH]1 + O[N+](=O)[O-] (nitric acid) ⇌ Nc1cc([N+](=O)[O-])c(S)[nH]1 + O (water) | -129.0 |
| Nc1ccc(S)[nH]1 + ClCl (chlorine) ⇌ Nc1[nH]c(S)cc1Cl + Cl (hydrogen chloride) | -117.9 |
| Nc1ccc(S)[nH]1 + ClCl (chlorine) ⇌ Nc1cc(Cl)c(S)[nH]1 + Cl (hydrogen chloride) | -114.2 |
| C#CCCC(=O)OC(C=C)C=O + CO (methanol) ⇌ C#CCCC(=O)OC(C=C)C(O)OC | -63.4 |
| C#CCCC(=O)OC(C=C)C=O + ClCl (chlorine) ⇌ C#CCCC(=O)OC(Cl)(C=C)C=O + Cl (hydrogen chloride) | -111.9 |
| C#CCCC(=O)OC(C=C)C=O + [H][H] (hydrogen) ⇌ C#CCCC(=O)OC(C=C)CO | -88.6 |
| C#CCCC(=O)OC(C=C)C=O + Br (hydrogen bromide) ⇌ C#CCCC(=O)OC(C=O)C(C)Br | -77.6 |
| C=CCOC=CSC + C (methane) ⇌ C=C (ethylene) + CCOC=CSC | 13.4 |
| C=CCOC=CSC + OO (hydrogen peroxide) ⇌ C=CCOC=CS(C)=O + O (water) | -216.4 |
| C=CCOC=CSC + O (water) ⇌ CSC=COCC(C)O | -62.1 |
| C=CCOC=CSC + C (methane) ⇌ C=CC (propene) + COC=CSC | 23.0 |
| COCCC(=O)OC(C)CS(C)(=O)=O + ClCl (chlorine) ⇌ COCCC(=O)OC(C)(Cl)CS(C)(=O)=O + Cl (hydrogen chloride) | -102.2 |
| COCCC(=O)OC(C)CS(C)(=O)=O + ClCl (chlorine) ⇌ CC(CS(C)(=O)=O)OC(=O)CCOCCl + Cl (hydrogen chloride) | -122.7 |
| COCCC(=O)OC(C)CS(C)(=O)=O + C (methane) ⇌ COCCC(=O)OC(C)C + CS(C)(=O)=O (dimethyl sulfone) | 14.3 |
| COCCC(=O)OC(C)CS(C)(=O)=O + O (water) ⇌ CC(O)CS(C)(=O)=O + COCCC(=O)O | 13.9 |
| CCc1nc2ccc(-c3ccccc3)cc2[nH]1 + ClCl (chlorine) ⇌ CCc1nc2cc(Cl)c(-c3ccccc3)cc2[nH]1 + Cl (hydrogen chloride) | -114.2 |
| CCc1nc2ccc(-c3ccccc3)cc2[nH]1 + ClCl (chlorine) ⇌ ClCCc1nc2ccc(-c3ccccc3)cc2[nH]1 + Cl (hydrogen chloride) | -123.2 |
| CCc1nc2ccc(-c3ccccc3)cc2[nH]1 + O[N+](=O)[O-] (nitric acid) ⇌ CCc1nc2ccc(-c3ccccc3)c([N+](=O)[O-])c2[nH]1 + O (water) | -120.5 |
| CCc1nc2ccc(-c3ccccc3)cc2[nH]1 + ClCl (chlorine) ⇌ CCc1nc2ccc(-c3ccccc3Cl)cc2[nH]1 + Cl (hydrogen chloride) | -117.7 |
| CSc1cccc(C(=O)NCO)c1 + O[N+](=O)[O-] (nitric acid) ⇌ CSc1cc(C(=O)NCO)cc([N+](=O)[O-])c1 + O (water) | -122.7 |
| CSc1cccc(C(=O)NCO)c1 + ClCl (chlorine) ⇌ CSc1cccc(C(=O)NC(O)Cl)c1 + Cl (hydrogen chloride) | -124.5 |
| CSc1cccc(C(=O)NCO)c1 + ClCl (chlorine) ⇌ O=C(NCO)c1cccc(SCCl)c1 + Cl (hydrogen chloride) | -109.9 |
| CSc1cccc(C(=O)NCO)c1 + ClCl (chlorine) ⇌ CSc1cccc(C(=O)NCO)c1Cl + Cl (hydrogen chloride) | -98.5 |
| CNc1[nH]cnc1OC1CCC(CC(=O)n2cccn2)O1 + NO (hydroxylamine) ⇌ CNc1[nH]cnc1OC1CCC(CC(=NO)n2cccn2)O1 + O (water) | -2.9 |
| CNc1[nH]cnc1OC1CCC(CC(=O)n2cccn2)O1 + C (methane) ⇌ CC(=O)n1cccn1 + CNc1[nH]cnc1OC1CCC(C)O1 | 13.1 |
| CNc1[nH]cnc1OC1CCC(CC(=O)n2cccn2)O1 + O[N+](=O)[O-] (nitric acid) ⇌ CNc1[nH]cnc1OC1CCC(CC(=O)n2cc([N+](=O)[O-])cn2)O1 + O (water) | -105.0 |
| CNc1[nH]cnc1OC1CCC(CC(=O)n2cccn2)O1 + ClCl (chlorine) ⇌ CNc1[nH]cnc1OC1CCC(C(Cl)C(=O)n2cccn2)O1 + Cl (hydrogen chloride) | -105.5 |
| N#CC(N)(CS)CC(=O)O + CO (methanol) ⇌ COC(=O)CC(N)(C#N)CS + O (water) | -22.4 |
| N#CC(N)(CS)CC(=O)O ⇌ CC(N)(C#N)CS + O=C=O (carbon dioxide) | -33.3 |
| N#CC(N)(CS)CC(=O)O + CN (methylamine) ⇌ CNC(=O)CC(N)(C#N)CS + O (water) | -31.0 |
| N#CC(N)(CS)CC(=O)O + O (water) ⇌ NC(=O)C(N)(CS)CC(=O)O | -95.4 |
| CC(S)CC#N + C (methane) ⇌ CC#N (acetonitrile) + CC(C)S | 6.9 |
| CC(S)CC#N + O (water) ⇌ CC(S)CC(N)=O | -75.6 |
| CC(S)CC#N + ClCl (chlorine) ⇌ N#CCC(S)CCl + Cl (hydrogen chloride) | -115.4 |
| CC(S)CC#N + ClCl (chlorine) ⇌ CC(S)C(Cl)C#N + Cl (hydrogen chloride) | -101.9 |
| Cc1cccc(OCC=O)c1 + O[N+](=O)[O-] (nitric acid) ⇌ Cc1cc(OCC=O)cc([N+](=O)[O-])c1 + O (water) | -127.5 |
| Cc1cccc(OCC=O)c1 + [H][H] (hydrogen) ⇌ Cc1cccc(OCCO)c1 | -86.8 |
| Cc1cccc(OCC=O)c1 + NO (hydroxylamine) ⇌ Cc1cccc(OCC=NO)c1 + O (water) | -56.2 |
| Cc1cccc(OCC=O)c1 + ClCl (chlorine) ⇌ Cc1cccc(OC(Cl)C=O)c1 + Cl (hydrogen chloride) | -124.4 |
| NC(=O)C1CCN(CO)CC1 + O (water) ⇌ N (ammonia) + O=C(O)C1CCN(CO)CC1 | 2.0 |
| NC(=O)C1CCN(CO)CC1 + ClCl (chlorine) ⇌ NC(=O)C1(Cl)CCN(CO)CC1 + Cl (hydrogen chloride) | -134.1 |
| NC(=O)C1CCN(CO)CC1 + ClCl (chlorine) ⇌ NC(=O)C1CCN(CO)CC1Cl + Cl (hydrogen chloride) | -124.7 |
| NC(=O)C1CCN(CO)CC1 + C (methane) ⇌ CC1CCN(CO)CC1 + NC=O (formamide) | 31.4 |